Calculated conformers (isolated molecules, atoms numbered as in the SMILES, hydrogens last, machine-learned potential, ±0.4 kJ/mol)

N#C[C@@H]1CC[C@@H]2O[C@@H](CN)CC[C@@]12CC(=O)[C@H]1CO[C@@H]2S[C@@H]21

conformer,shape,ΔE (kJ/mol)
1,O7-C8-C9-N10 -162°; C8-C9-N10-H32 55°; C12-C13-C14-C15 52°; C13-C14-C15-O16 -54°; C14-C15-C17-C18 76°; C5 on C6 equatorial; C9 on C8 axial; C14 on C13 axial; C3 on C13 equatorial,0.0
2,O7-C8-C9-N10 -51°; C8-C9-N10-H32 -66°; C12-C13-C14-C15 45°; C13-C14-C15-O16 3°; C14-C15-C17-C18 83°; C5 on C6 equatorial; C9 on C8 axial; C14 on C13 axial; C3 on C13 equatorial,0.4
3,O7-C8-C9-N10 -166°; C8-C9-N10-H32 -80°; C12-C13-C14-C15 53°; C13-C14-C15-O16 -53°; C14-C15-C17-C18 78°; C5 on C6 equatorial; C9 on C8 axial; C14 on C13 axial; C3 on C13 equatorial,1.2
4,O7-C8-C9-N10 -163°; C8-C9-N10-H32 55°; C12-C13-C14-C15 48°; C13-C14-C15-O16 -26°; C14-C15-C17-C18 168°; C5 on C6 equatorial; C9 on C8 axial; C14 on C13 axial; C3 on C13 equatorial,4.1

N#C[C@@H]1CC[C@@H]2O[C@@H](CN)CC[C@@]12CC(=O)[C@H]1CO[C@H]2S[C@@H]12

conformer,shape,ΔE (kJ/mol)
1,O7-C8-C9-N10 -52°; C8-C9-N10-H32 -68°; C12-C13-C14-C15 49°; C13-C14-C15-O16 -45°; C14-C15-C17-C18 48°; C5 on C6 equatorial; C9 on C8 axial; C14 on C13 axial; C3 on C13 equatorial,0.0
2,O7-C8-C9-N10 -55°; C8-C9-N10-H32 53°; C12-C13-C14-C15 48°; C13-C14-C15-O16 -45°; C14-C15-C17-C18 44°; C5 on C6 equatorial; C9 on C8 axial; C14 on C13 axial; C3 on C13 equatorial,0.3
3,O7-C8-C9-N10 -34°; C8-C9-N10-H32 -29°; C12-C13-C14-C15 52°; C13-C14-C15-O16 -46°; C14-C15-C17-C18 -53°; C5 on C6 equatorial; C9 on C8 axial; C14 on C13 axial; C3 on C13 equatorial,2.3
4,O7-C8-C9-N10 -163°; C8-C9-N10-H32 72°; C12-C13-C14-C15 49°; C13-C14-C15-O16 -44°; C14-C15-C17-C18 46°; C5 on C6 equatorial; C9 on C8 axial; C14 on C13 axial; C3 on C13 equatorial,3.4
5,O7-C8-C9-N10 -163°; C8-C9-N10-H32 -64°; C12-C13-C14-C15 49°; C13-C14-C15-O16 -4°; C14-C15-C17-C18 -151°; C5 on C6 equatorial; C9 on C8 axial; C14 on C13 axial; C3 on C13 equatorial,7.1

N#C[C@@H]1CC[C@@H]2O[C@@H](CN)CC[C@]12CC(=O)[C@H]1CO[C@@H]2S[C@@H]21

conformer,shape,ΔE (kJ/mol)
1,O7-C8-C9-N10 -64°; C8-C9-N10-H32 63°; C12-C13-C14-C15 164°; C13-C14-C15-O16 74°; C14-C15-C17-C18 173°; C5 on C6 axial; C9 on C8 equatorial; C14 on C13 axial; C3 on C13 equatorial,0.0
2,O7-C8-C9-N10 -173°; C8-C9-N10-H32 77°; C12-C13-C14-C15 163°; C13-C14-C15-O16 75°; C14-C15-C17-C18 172°; C5 on C6 axial; C9 on C8 equatorial; C14 on C13 axial; C3 on C13 equatorial,5.0
3,O7-C8-C9-N10 -72°; C8-C9-N10-H32 163°; C12-C13-C14-C15 169°; C13-C14-C15-O16 46°; C14-C15-C17-C18 78°; C5 on C6 axial; C9 on C8 equatorial; C14 on C13 axial; C3 on C13 equatorial,6.9
4,O7-C8-C9-N10 -72°; C8-C9-N10-H32 165°; C12-C13-C14-C15 -167°; C13-C14-C15-O16 -27°; C14-C15-C17-C18 169°; C5 on C6 axial; C9 on C8 equatorial; C14 on C13 axial; C3 on C13 equatorial,12.4
5,O7-C8-C9-N10 59°; C8-C9-N10-H32 -52°; C12-C13-C14-C15 -60°; C13-C14-C15-O16 -32°; C14-C15-C17-C18 63°; C5 on C6 axial; C9 on C8 equatorial; C14 on C13 axial; C3 on C13 equatorial,13.0

N#C[C@@H]1CCC[C@@H](B(O)O)[C@H]2CC[C@@H](CC(=O)n3cnnn3)[C@H]21

conformer,shape,ΔE (kJ/mol)
1,C6-C7-B8-O9 158°; C7-B8-O9-H32 178°; C7-B8-O10-H33 3°; C13-C14-C15-C16 -173°; C14-C15-C16-O17 12°,0.0
2,C6-C7-B8-O9 162°; C7-B8-O9-H32 177°; C7-B8-O10-H33 3°; C13-C14-C15-C16 -56°; C14-C15-C16-O17 102°,8.4
3,C6-C7-B8-O9 173°; C7-B8-O9-H32 174°; C7-B8-O10-H33 5°; C13-C14-C15-C16 -175°; C14-C15-C16-O17 12°,14.9
4,C6-C7-B8-O9 -37°; C7-B8-O9-H32 -177°; C7-B8-O10-H33 177°; C13-C14-C15-C16 -61°; C14-C15-C16-O17 101°,23.0
5,C6-C7-B8-O9 -173°; C7-B8-O9-H32 1°; C7-B8-O10-H33 0°; C13-C14-C15-C16 -68°; C14-C15-C16-O17 -16°,24.2

N#C[C@@H]1CCC[C@@H](B(O)O)[C@H]2CC[C@H](CC(=O)n3cnnn3)[C@@H]21

conformer,shape,ΔE (kJ/mol)
1,C6-C7-B8-O9 -119°; C7-B8-O9-H32 0°; C7-B8-O10-H33 180°; C13-C14-C15-C16 169°; C14-C15-C16-O17 101°,0.0
2,C6-C7-B8-O9 -118°; C7-B8-O9-H32 0°; C7-B8-O10-H33 -180°; C13-C14-C15-C16 171°; C14-C15-C16-O17 4°,1.5
3,C6-C7-B8-O9 -120°; C7-B8-O9-H32 0°; C7-B8-O10-H33 179°; C13-C14-C15-C16 60°; C14-C15-C16-O17 -102°,3.4
4,C6-C7-B8-O9 61°; C7-B8-O9-H32 180°; C7-B8-O10-H33 0°; C13-C14-C15-C16 69°; C14-C15-C16-O17 2°,3.9
5,C6-C7-B8-O9 -93°; C7-B8-O9-H32 176°; C7-B8-O10-H33 -178°; C13-C14-C15-C16 170°; C14-C15-C16-O17 101°,11.0

N#C[C@@H]1CCC[C@H](B(O)O)[C@@H]2CC[C@@H](CC(=O)n3cnnn3)[C@H]21

conformer,shape,ΔE (kJ/mol)
1,C6-C7-B8-O9 22°; C7-B8-O9-H32 177°; C7-B8-O10-H33 180°; C13-C14-C15-C16 -162°; C14-C15-C16-O17 13°,0.0
2,C6-C7-B8-O9 -15°; C7-B8-O9-H32 180°; C7-B8-O10-H33 -3°; C13-C14-C15-C16 -151°; C14-C15-C16-O17 61°,4.0
3,C6-C7-B8-O9 -65°; C7-B8-O9-H32 179°; C7-B8-O10-H33 -178°; C13-C14-C15-C16 -70°; C14-C15-C16-O17 -12°,4.3
4,C6-C7-B8-O9 30°; C7-B8-O9-H32 177°; C7-B8-O10-H33 -178°; C13-C14-C15-C16 -68°; C14-C15-C16-O17 -18°,7.5
5,C6-C7-B8-O9 165°; C7-B8-O9-H32 179°; C7-B8-O10-H33 -180°; C13-C14-C15-C16 -51°; C14-C15-C16-O17 106°,24.4